Computed bond strengths of COC(=O)OCS (isolated molecules, 298.15 K, ±0.4 kcal/mol)

bond: radicals formed; bond dissociation enthalpy (kcal/mol)
- C-S: [CH2]OC(=O)OC + sulfanyl radical, [SH]; 74.9
- C-O: COC([O])=O + [CH2]S; 83.5
- S-H: COC(=O)OC[S] + hydrogen atom, [H]; 87.8
- C-O: methyl radical, [CH3] + [O]C(=O)OCS; 89.1
- C-H: COC(=O)O[CH]S + hydrogen atom, [H]; 97.2
- C-H: [CH2]OC(=O)OCS + hydrogen atom, [H]; 100.1
- C-O: CO[C]=O + [O]CS; 101.7
- C-O: methoxy radical, C[O] + O=[C]OCS; 103.3